Bond strengths, calculated (gas phase, 298.15 K, ±0.5 kcal/mol):

CCOC(C(CC)c1cc[nH]c1)C(c1cccnn1)[Si](C)(C)C:

bond: radicals formed | bond dissociation enthalpy (kcal/mol)
- C-H: CCOC(C(CC)c1c[c][nH]c1)C(c1cccnn1)[Si](C)(C)C + hydrogen atom, [H] | 119.6
- C-H: CCOC(C(CC)c1[c]c[nH]c1)C(c1cccnn1)[Si](C)(C)C + hydrogen atom, [H] | 119.5
- C-H: CCOC(C(CC)c1[c][nH]cc1)C(c1cccnn1)[Si](C)(C)C + hydrogen atom, [H] | 119.2
- C-H: CCOC(C(CC)c1cc[nH]c1)C(c1c[c]cnn1)[Si](C)(C)C + hydrogen atom, [H] | 110.0
- C-H: CCOC(C(CC)c1cc[nH]c1)C(c1[c]ccnn1)[Si](C)(C)C + hydrogen atom, [H] | 109.7
- C-H: CCOC(C(CC)c1cc[nH]c1)C(c1cc[c]nn1)[Si](C)(C)C + hydrogen atom, [H] | 108.3
- C-C: CC[CH]C(OCC)C(c1cccnn1)[Si](C)(C)C + [c]1cc[nH]c1 | 108.0
- C-H: [CH2]COC(C(CC)c1cc[nH]c1)C(c1cccnn1)[Si](C)(C)C + hydrogen atom, [H] | 102.6
- C-H: [CH2][Si](C)(C)C(c1cccnn1)C(OCC)C(CC)c1cc[nH]c1 + hydrogen atom, [H] | 101.0
- C-H: [CH2]CC(c1cc[nH]c1)C(OCC)C(c1cccnn1)[Si](C)(C)C + hydrogen atom, [H] | 100.7
- C-C: CCOC([CH][Si](C)(C)C)C(CC)c1cc[nH]c1 + [c]1cccnn1 | 99.9
- C-H: C[CH]C(c1cc[nH]c1)C(OCC)C(c1cccnn1)[Si](C)(C)C + hydrogen atom, [H] | 98.6
- C-H: CCO[C](C(CC)c1cc[nH]c1)C(c1cccnn1)[Si](C)(C)C + hydrogen atom, [H] | 93.0
- C-H: C[CH]OC(C(CC)c1cc[nH]c1)C(c1cccnn1)[Si](C)(C)C + hydrogen atom, [H] | 92.9
- C-Si: CCOC(C(CC)c1cc[nH]c1)C(c1cccnn1)[Si](C)C + methyl radical, [CH3] | 92.9
- N-H: CCOC(C(CC)C1=C[N]C=C1)C(c1cccnn1)[Si](C)(C)C + hydrogen atom, [H] | 92.4
- C-H: CCOC([C](c1cccnn1)[Si](C)(C)C)C(CC)c1cc[nH]c1 + hydrogen atom, [H] | 88.6
- C-C: [CH2]C(c1cc[nH]c1)C(OCC)C(c1cccnn1)[Si](C)(C)C + methyl radical, [CH3] | 88.2
- C-C: methyl radical, [CH3] + [CH2]OC(C(CC)c1cc[nH]c1)C(c1cccnn1)[Si](C)(C)C | 87.4
- C-H: CCOC([C](CC)c1cc[nH]c1)C(c1cccnn1)[Si](C)(C)C + hydrogen atom, [H] | 85.8
- C-O: CC[O] + CCC([CH]C(c1cccnn1)[Si](C)(C)C)c1cc[nH]c1 | 85.2
- C-O: ethyl radical, [CH2]C + CCC(c1cc[nH]c1)C([O])C(c1cccnn1)[Si](C)(C)C | 83.1
- C-Si: CCOC([CH]c1cccnn1)C(CC)c1cc[nH]c1 + C[Si](C)C | 79.8
- C-C: CCOC([CH]c1cc[nH]c1)C(c1cccnn1)[Si](C)(C)C + ethyl radical, [CH2]C | 76.0
- C-C: CCO[CH]C(CC)c1cc[nH]c1 + C[Si](C)(C)[CH]c1cccnn1 | 75.1
- C-C: CCO[CH]C(c1cccnn1)[Si](C)(C)C + CC[CH]c1cc[nH]c1 | 73.7

CC(=O)OCNS(=O)(=O)CF:

- C-F: [CH2]S(=O)(=O)NCOC(C)=O + fluorine atom, [F] | 107.9
- N-H: CC(=O)OC[N]S(=O)(=O)CF + hydrogen atom, [H] | 107.0
- C-H: CC(=O)OCNS(=O)(=O)[CH]F + hydrogen atom, [H] | 100.9
- C-O: acetyl radical, C[C]=O + [O]CNS(=O)(=O)CF | 99.9
- C-H: CC(=O)O[CH]NS(=O)(=O)CF + hydrogen atom, [H] | 99.8
- C-H: [CH2]C(=O)OCNS(=O)(=O)CF + hydrogen atom, [H] | 98.6
- C-C: methyl radical, [CH3] + O=[C]OCNS(=O)(=O)CF | 96.4
- C-N: [CH2]OC(C)=O + [NH]S(=O)(=O)CF | 94.8
- C-O: CC([O])=O + [CH2]NS(=O)(=O)CF | 87.6
- N-S: CC(=O)OC[NH] + O=[S](=O)CF | 78.0
- C-S: CC(=O)OCN[S](=O)=O + [CH2]F | 70.1

NC1COCNC1NO:

- N-H: [NH]C1COCNC1NO + hydrogen atom, [H] | 100.8
- N-H: NC1COC[N]C1NO + hydrogen atom, [H] | 99.4
- C-H: NC1CO[CH]NC1NO + hydrogen atom, [H] | 96.6
- C-H: NC1[CH]OCNC1NO + hydrogen atom, [H] | 96.1
- C-H: NC1COCN[C]1NO + hydrogen atom, [H] | 94.0
- C-H: N[C]1COCNC1NO + hydrogen atom, [H] | 93.1
- C-N: amino radical, [NH2] + ONC1[CH]COCN1 | 90.4
- N-H: NC1COCNC1[N]O + hydrogen atom, [H] | 83.7
- O-H: NC1COCNC1N[O] + hydrogen atom, [H] | 76.7
- C-N: NC1[CH]NCOC1 + [NH]O | 70.8
- N-O: [NH]C1NCOCC1N + hydroxyl radical, [OH] | 64.0